# Computed enthalpies of isomers of C15H22BrFN4O2 (isolated molecules, 298.15 K, from a machine-learned potential, ±0.3 kcal/mol)

isomer: enthalpy above the lowest of these (kcal/mol)
- CCN([C@H](F)[C@H](Br)Cc1ccnnc1)[C@@]1(OC)C[C@H]1NC(C)=O: 0.0
- CCN([C@H](F)[C@H](Br)Cc1ccnnc1)[C@]1(OC)C[C@H]1NC(C)=O: 3.5
- CCN([C@H](F)[C@H](Br)Cc1ccnnc1)[C@]1(OC)C[C@@H]1NC(C)=O: 3.8
- CCN([C@H](F)[C@@H](Br)Cc1ccnnc1)[C@]1(OC)C[C@H]1NC(C)=O: 5.5